## Isomers of C9H17NO2Si, calculated (isolated molecules, 298.15 K, ±0.01 eV)

isomer	enthalpy above the lowest of these (eV)
CC(=O)C[C@H]1NC(=O)[C@@H]1[Si](C)(C)C	0.000
CC(=O)C[C@H]1NC(=O)[C@H]1[Si](C)(C)C	0.075